Computed vibrations (gas phase, harmonic)

CC(=O)Oc1cccc(C(=O)NCC(C)C)c1, C13H17NO3

Harmonic vibrations (cm^-1): 28, 34, 43, 49, 64, 82, 84, 94, 158, 166, 222, 250, 260, 273, 302, 311, 325, 368, 384, 417, 428, 468, 501, 528, 536, 585, 602, 669, 683, 706, 766, 792, 822, 833, 881, 910, 931, 933, 944, 954, 970, 984, 1001, 1019, 1034, 1061, 1071, 1104, 1153, 1165, 1175, 1188, 1208, 1236, 1253, 1286, 1309, 1323, 1340, 1344, 1381, 1405, 1410, 1410, 1428, 1465, 1480, 1482, 1487, 1492, 1499, 1510, 1517, 1520, 1567, 1638, 1656, 1734, 1818, 3008, 3030, 3036, 3045, 3068, 3102, 3111, 3114, 3116, 3119, 3143, 3185, 3195, 3210, 3217, 3218, 3635
Zero-point energy: 177.3 kcal/mol
Entropy at 298.15 K (vibrations below 60 cm^-1 counted as 60): 570.9 J/(mol K)
Rotational constants (GHz): 0.758, 0.230, 0.189

COCc1ccc(B(O)O)s1, C6H9BO3S

Harmonic vibrations (cm^-1): 30, 47, 61, 107, 120, 158, 228, 275, 310, 356, 409, 441, 488, 489, 546, 579, 594, 676, 676, 690, 771, 833, 916, 947, 987, 1010, 1031, 1047, 1096, 1138, 1185, 1201, 1218, 1239, 1298, 1345, 1378, 1398, 1426, 1477, 1495, 1500, 1512, 1516, 1577, 2999, 3002, 3065, 3102, 3147, 3204, 3223, 3861, 3881
Zero-point energy: 96.2 kcal/mol
Entropy at 298.15 K (vibrations below 60 cm^-1 counted as 60): 450.0 J/(mol K)
Rotational constants (GHz): 2.279, 0.497, 0.450

C=C[C@@H](CC(=O)O)OC/C=C\[C@H]1CO1, C10H14O4

Harmonic vibrations (cm^-1): 17, 32, 37, 55, 70, 86, 94, 158, 181, 236, 263, 280, 335, 356, 366, 419, 450, 522, 536, 558, 624, 647, 677, 703, 771, 843, 848, 859, 902, 940, 946, 954, 984, 1010, 1023, 1034, 1055, 1096, 1103, 1136, 1138, 1159, 1164, 1185, 1195, 1242, 1271, 1283, 1291, 1309, 1319, 1346, 1357, 1377, 1401, 1432, 1462, 1467, 1470, 1504, 1526, 1691, 1714, 1818, 3040, 3051, 3063, 3103, 3105, 3123, 3138, 3153, 3155, 3170, 3177, 3201, 3234, 3768
Zero-point energy: 144.1 kcal/mol
Entropy at 298.15 K (vibrations below 60 cm^-1 counted as 60): 518.5 J/(mol K)
Rotational constants (GHz): 1.165, 0.347, 0.314

CC(C)C/C=C\C(N)=O, C7H13NO

Harmonic vibrations (cm^-1): 35, 54, 62, 174, 215, 230, 248, 266, 294, 348, 393, 414, 456, 494, 570, 674, 724, 810, 848, 859, 920, 935, 958, 980, 1011, 1033, 1088, 1148, 1161, 1201, 1252, 1292, 1305, 1320, 1371, 1382, 1408, 1424, 1465, 1485, 1494, 1498, 1510, 1516, 1626, 1696, 1753, 3006, 3026, 3028, 3034, 3102, 3108, 3111, 3115, 3121, 3137, 3162, 3607, 3746
Zero-point energy: 121.1 kcal/mol
Entropy at 298.15 K (vibrations below 60 cm^-1 counted as 60): 424.9 J/(mol K)
Rotational constants (GHz): 3.397, 0.824, 0.765

C(=C/c1nnns1)/CCC[C@@H]1CNC[C@@H]2CCCC[C@H]12, C15H24N4S

Harmonic vibrations (cm^-1): 11, 14, 31, 60, 64, 119, 129, 151, 167, 172, 192, 228, 244, 284, 293, 304, 344, 349, 375, 380, 443, 462, 481, 495, 500, 568, 606, 609, 612, 632, 674, 710, 740, 763, 770, 798, 810, 835, 850, 865, 876, 912, 937, 944, 946, 978, 990, 999, 1007, 1024, 1034, 1050, 1054, 1064, 1068, 1076, 1090, 1115, 1128, 1142, 1159, 1163, 1178, 1187, 1198, 1210, 1229, 1260, 1263, 1269, 1271, 1283, 1299, 1307, 1318, 1324, 1334, 1337, 1347, 1361, 1366, 1369, 1380, 1387, 1392, 1398, 1407, 1417, 1430, 1438, 1476, 1483, 1486, 1489, 1492, 1494, 1495, 1503, 1506, 1510, 1518, 1676, 2942, 2956, 2982, 3006, 3009, 3013, 3013, 3028, 3029, 3030, 3035, 3043, 3055, 3059, 3066, 3071, 3077, 3082, 3084, 3094, 3110, 3154, 3187, 3532
Zero-point energy: 241.1 kcal/mol
Entropy at 298.15 K (vibrations below 60 cm^-1 counted as 60): 582.3 J/(mol K)
Rotational constants (GHz): 0.694, 0.112, 0.108

C(=C/c1nnns1)/CCC[C@@H]1CNC[C@H]2CCCC[C@@H]12, C15H24N4S

Harmonic vibrations (cm^-1): 23, 29, 40, 71, 76, 118, 128, 161, 175, 204, 217, 225, 275, 289, 300, 321, 347, 358, 382, 406, 445, 459, 468, 507, 517, 556, 599, 601, 614, 667, 684, 709, 752, 767, 779, 794, 814, 840, 858, 868, 876, 888, 917, 920, 931, 938, 981, 989, 1000, 1008, 1022, 1033, 1043, 1061, 1067, 1076, 1092, 1109, 1114, 1120, 1149, 1153, 1172, 1182, 1195, 1200, 1216, 1234, 1263, 1267, 1284, 1291, 1295, 1309, 1318, 1323, 1344, 1347, 1356, 1368, 1370, 1376, 1381, 1385, 1389, 1392, 1408, 1412, 1416, 1440, 1478, 1483, 1487, 1490, 1492, 1496, 1497, 1503, 1503, 1505, 1514, 1683, 2969, 2994, 3013, 3017, 3018, 3022, 3026, 3028, 3030, 3037, 3042, 3052, 3055, 3059, 3072, 3073, 3076, 3078, 3081, 3086, 3133, 3149, 3181, 3514
Zero-point energy: 241.3 kcal/mol
Entropy at 298.15 K (vibrations below 60 cm^-1 counted as 60): 570.5 J/(mol K)
Rotational constants (GHz): 0.415, 0.272, 0.190